Computed geometry (isolated molecules, Å, at the energy minimum)

C=CCS/C=C/CN, C6H11NS

19
C6H11NS
S -1.43 -0.90 1.46
H -0.86 -1.98 -1.15
H -2.18 1.94 0.64
C 1.32 -1.75 -1.51
C 0.06 -1.59 -0.71
N 1.30 -1.10 -2.82
H 0.60 -1.53 -3.41
C -1.19 0.75 2.19
H -0.29 3.40 0.13
C -1.25 1.84 1.17
H 2.16 -1.34 -0.94
C 0.01 -0.99 0.47
H -2.00 0.84 2.92
H -0.25 0.76 2.73
C -0.22 2.63 0.88
H 1.53 -2.81 -1.67
H 0.92 -0.57 0.92
H 0.73 2.53 1.40
H 1.02 -0.13 -2.71

Rotational constants (GHz): 2.399, 0.868, 0.680

C=CCS/C=C\CN, C6H11NS

19
C6H11NS
H -1.91 -1.74 1.13
C 0.25 1.75 -1.93
H -0.75 1.86 -1.48
H -1.57 0.01 2.94
S -0.66 1.05 1.06
H -0.21 0.26 -3.24
C -0.75 -0.28 2.29
H -0.30 1.74 -3.90
C 1.11 0.93 -1.03
H 1.48 -0.05 0.79
N 0.24 1.17 -3.27
C 0.79 0.56 0.21
H 0.66 2.76 -2.01
H 0.17 -0.28 2.89
H -0.32 -3.58 1.28
H 0.82 -2.53 2.28
C -0.98 -1.62 1.68
H 2.06 0.61 -1.44
C -0.12 -2.63 1.75

Rotational constants (GHz): 2.973, 0.808, 0.714

O[C@H](c1ccccc1)c1ccc2nccc(C(F)F)c2c1, C17H13F2NO

34
C17H13F2NO
C -1.73 1.43 1.21
H -1.79 3.57 1.36
C 2.42 -2.25 -0.75
H 2.76 -2.61 1.36
C 1.79 -0.98 -0.73
C -2.36 2.67 1.16
C 3.06 -2.66 -1.89
H -1.97 -0.69 1.00
C 1.10 -0.47 0.40
H 0.13 2.34 1.73
F 1.13 -3.54 0.73
H 0.11 2.51 -0.86
H -0.65 0.74 3.33
H -4.20 3.72 0.81
H 1.03 -1.05 1.31
H 3.56 -3.61 -1.94
O -0.02 0.49 2.65
C -3.71 2.76 0.86
C -3.82 0.36 0.67
C 0.51 0.77 0.35
C 1.24 1.07 -1.93
H -4.39 -0.54 0.48
C 0.59 1.54 -0.83
N 2.50 -0.62 -3.04
C -0.25 1.33 1.53
C -4.45 1.60 0.61
H -5.50 1.67 0.38
C -2.47 0.27 0.97
C 3.07 -1.80 -3.02
H 1.31 1.65 -2.85
C 2.40 -3.12 0.47
F 3.15 -4.23 0.29
H 3.57 -2.12 -3.92
C 1.86 -0.20 -1.91

Rotational constants (GHz): 0.579, 0.176, 0.154